## Bond strengths (computed, gas phase, 298.15 K, ±0.5 kcal/mol)

### CC(=O)OC(C)C1CC1

bond: radicals formed; bond dissociation enthalpy (kcal/mol)
C-C: CC(=O)O[CH]C1CC1 + [CH3]; 88.4
C-O: CC([O])=O + C[CH]C1CC1; 88.8
C-C: [CH3] + CC(O[C]=O)C1CC1; 93.4
C-H: C[C](OC(C)=O)C1CC1 + [H]; 98.2
C-C: C[CH]OC(C)=O + [CH]1CC1; 98.4
C-H: [CH2]C(=O)OC(C)C1CC1 + [H]; 98.5
C-O: C[C]=O + CC([O])C1CC1; 100.8
C-H: [CH2]C(OC(C)=O)C1CC1 + [H]; 103.0
C-H: CC(=O)OC(C)[C]1CC1 + [H]; 107.5
C-H: CC(=O)OC(C)C1[CH]C1 + [H]; 108.9

### C#CCC[SiH2]N

C-C: C#C[CH2] + [CH2][SiH2]N; 75.6
C-H: C#C[CH]C[SiH2]N + [H]; 86.2
C-Si: C#CC[CH2] + N[SiH2]; 87.6
Si-H: C#CCC[SiH]N + [H]; 91.7
C-H: C#CC[CH][SiH2]N + [H]; 98.5
N-Si: C#CCC[SiH2] + [NH2]; 106.6
N-H: C#CCC[SiH2][NH] + [H]; 110.7
C-C: [C]#C + [CH2]C[SiH2]N; 122.5
C-H: [C]#CCC[SiH2]N + [H]; 133.1

### N#CCCCl

C-C: [CH2]C#N + [CH2]Cl; 80.4
C-Cl: [CH2]CC#N + [Cl]; 84.0
C-H: N#C[CH]CCl + [H]; 94.0
C-H: N#CC[CH]Cl + [H]; 98.6
C-C: [C]#N + [CH2]CCl; 118.7

### N#CN1CCOC(F)C1

C-H: N#CN1[CH]C(F)OCC1 + [H]; 94.0
C-H: N#CN1[CH]COC(F)C1 + [H]; 95.3
C-H: N#CN1C[CH]OC(F)C1 + [H]; 99.3
C-H: N#CN1CCO[C](F)C1 + [H]; 99.3
C-N: [C]#N + FC1C[N]CCO1; 108.3
C-F: N#CN1C[CH]OCC1 + [F]; 116.6

### CC(=O)NCOCC=O

C-O: CC(=O)NC[O] + [CH2]C=O; 79.0
C-C: [CH2]OCNC(C)=O + [CH]=O; 81.8
C-H: CC(=O)NCO[CH]C=O + [H]; 84.1
C-O: [CH2]NC(C)=O + [O]CC=O; 84.6
C-H: CC(=O)NCOC[C]=O + [H]; 89.3
C-C: [CH3] + O=[C]NCOCC=O; 90.1
C-H: CC(=O)N[CH]OCC=O + [H]; 97.0
C-N: CC([NH])=O + [CH2]OCC=O; 97.9
C-N: C[C]=O + [NH]COCC=O; 98.0
C-H: [CH2]C(=O)NCOCC=O + [H]; 98.9
N-H: CC(=O)[N]COCC=O + [H]; 110.6

### COC(=O)C(F)Cl

C-Cl: COC(=O)[CH]F + [Cl]; 75.1
C-C: CO[C]=O + F[CH]Cl; 86.7
C-O: [CH3] + [O]C(=O)C(F)Cl; 90.8
C-H: COC(=O)[C](F)Cl + [H]; 92.3
C-H: [CH2]OC(=O)C(F)Cl + [H]; 100.2
C-O: C[O] + O=[C]C(F)Cl; 100.2
C-F: COC(=O)[CH]Cl + [F]; 101.2

### NNc1nnnn1CO

N-N: [NH2] + [NH]c1nnnn1CO; 57.1
N-H: N[N]c1nnnn1CO + [H]; 75.3
C-N: NNC1=NN=N[N]1 + [CH2]O; 80.5
N-H: [NH]Nc1nnnn1CO + [H]; 81.8
C-O: [CH2]n1nnnc1NN + [OH]; 93.2
C-H: NNc1nnnn1[CH]O + [H]; 94.6
C-N: [NH]N + OCn1[c]nnn1; 96.4
O-H: NNc1nnnn1C[O] + [H]; 107.8

### CC1CCCC(N)C1

C-N: CC1C[CH]CCC1 + [NH2]; 86.6
C-C: [CH3] + NC1C[CH]CCC1; 89.2
C-H: CC1CCC[C](N)C1 + [H]; 91.1
C-H: C[C]1CCCC(N)C1 + [H]; 97.2
C-H: CC1C[CH]CC(N)C1 + [H]; 99.0
C-H: CC1[CH]CCC(N)C1 + [H]; 99.4
C-H: CC1CC[CH]C(N)C1 + [H]; 99.7
C-H: CC1[CH]C(N)CCC1 + [H]; 100.0
N-H: CC1CCCC([NH])C1 + [H]; 100.5
C-H: [CH2]C1CCCC(N)C1 + [H]; 101.8